Bond dissociation enthalpy by substituent (calculated, gas phase, 298.15 K, from a machine-learned potential, ±0.5 kcal/mol)

| substituent | molecule | product | bond dissociation enthalpy (kcal/mol) |
| --- | --- | --- | --- |
| carbamoyl | NC(=O)c1cccc2cc(CO)[nH]c12 | NC(=O)c1[c]ccc2cc(CO)[nH]c12 + [H] | 111.1 |
| acetyl | CC(=O)c1cccc2cc(CO)[nH]c12 | CC(=O)c1[c]ccc2cc(CO)[nH]c12 + [H] | 112.3 |
| dimethylamino | CN(C)c1cccc2cc(CO)[nH]c12 | CN(C)c1[c]ccc2cc(CO)[nH]c12 + [H] | 112.7 |
| benzyl | OCc1cc2cccc(Cc3ccccc3)c2[nH]1 | OCc1cc2cc[c]c(Cc3ccccc3)c2[nH]1 + [H] | 112.9 |
| vinyl | C=Cc1cccc2cc(CO)[nH]c12 | C=Cc1[c]ccc2cc(CO)[nH]c12 + [H] | 113.1 |
| methoxy | COc1cccc2cc(CO)[nH]c12 | COc1[c]ccc2cc(CO)[nH]c12 + [H] | 113.2 |
| acetamido | CC(=O)Nc1cccc2cc(CO)[nH]c12 | CC(=O)Nc1[c]ccc2cc(CO)[nH]c12 + [H] | 113.3 |
| formyl | O=Cc1cccc2cc(CO)[nH]c12 | O=Cc1[c]ccc2cc(CO)[nH]c12 + [H] | 113.7 |
| acetoxy | CC(=O)Oc1cccc2cc(CO)[nH]c12 | CC(=O)Oc1[c]ccc2cc(CO)[nH]c12 + [H] | 114.6 |
| chloro | OCc1cc2cccc(Cl)c2[nH]1 | OCc1cc2cc[c]c(Cl)c2[nH]1 + [H] | 114.7 |
| cyano | N#Cc1cccc2cc(CO)[nH]c12 | N#Cc1[c]ccc2cc(CO)[nH]c12 + [H] | 114.8 |
| fluoro | OCc1cc2cccc(F)c2[nH]1 | OCc1cc2cc[c]c(F)c2[nH]1 + [H] | 115.4 |

| substituent | molecule | product | bond dissociation enthalpy (kcal/mol) |
| --- | --- | --- | --- |
| isopropenyl | C=CCC(CC(=C)C)C(=O)O | C=CCC([CH]C(=C)C)C(=O)O + [H] | 87.4 |
| formyl | C=CCC(CC=O)C(=O)O | C=CCC([CH]C=O)C(=O)O + [H] | 91.8 |
| dihydroxyboryl | C=CCC(CB(O)O)C(=O)O | C=CCC([CH]B(O)O)C(=O)O + [H] | 96.6 |
| silyl | C=CCC(C[SiH3])C(=O)O | C=CCC([CH][SiH3])C(=O)O + [H] | 98.0 |
| benzyl | C=CCC(CCc1ccccc1)C(=O)O | C=CCC([CH]Cc1ccccc1)C(=O)O + [H] | 100.0 |
| H | C=CCC(C)C(=O)O | [CH2]C(CC=C)C(=O)O + [H] | 102.2 |

| substituent | molecule | product | bond dissociation enthalpy (kcal/mol) |
| --- | --- | --- | --- |
| H | NC(=O)CC=O | [CH2]C(N)=O + [CH]=O | 80.4 |
| methoxymethyl | COCC(=O)CC(N)=O | COC[C]=O + [CH2]C(N)=O | 80.9 |
| ethyl | CCC(=O)CC(N)=O | CC[C]=O + [CH2]C(N)=O | 81.6 |
| fluoromethyl | NC(=O)CC(=O)CF | [CH2]C(N)=O + O=[C]CF | 81.9 |
| 2-oxopropyl | CC(=O)CC(=O)CC(N)=O | CC(=O)C[C]=O + [CH2]C(N)=O | 82.1 |
| chloro | NC(=O)CC(=O)Cl | [CH2]C(N)=O + O=[C]Cl | 82.2 |
| carboxy | NC(=O)CC(=O)C(=O)O | [CH2]C(N)=O + O=[C]C(=O)O | 83.0 |
| cyanomethyl | N#CCC(=O)CC(N)=O | N#CC[C]=O + [CH2]C(N)=O | 83.2 |
| oxiranyl | NC(=O)CC(=O)C1CO1 | [CH2]C(N)=O + O=[C]C1CO1 | 83.7 |
| amino | NC(=O)CC(N)=O | N[C]=O + [CH2]C(N)=O | 86.0 |
| hydroxy | NC(=O)CC(=O)O | [CH2]C(N)=O + O=[C]O | 89.7 |